Acidities, calculated (isolated molecules, 298.15 K, ±2 kJ/mol)

CC(=O)CC=CC(=O)CCN

ion formed: atom, deprotonation enthalpy (kJ/mol)
CC(=O)[CH-]C=CC(=O)CCN: C, 1395.3
CC(=O)CC=CC(=O)[CH-]CN: C, 1471.6
[CH2-]C(=O)CC=CC(=O)CCN: C, 1492.2
CC(=O)CC=CC(=O)CC[NH-]: N, 1588.9

CC(=O)CC=CC(=O)CCc1ccccc1

CC(=O)[CH-]C=CC(=O)CCc1ccccc1: C, 1403.3
CC(=O)CC=CC(=O)[CH-]Cc1ccccc1: C, 1457.2
[CH2-]C(=O)CC=CC(=O)CCc1ccccc1: C, 1491.1

CC(=O)CC=CC(=O)CCl

CC(=O)[CH-]C=CC(=O)CCl: C, 1382.4
CC(=O)CC=CC(=O)[CH-]Cl: C, 1453.6
[CH2-]C(=O)CC=CC(=O)CCl: C, 1480.4